Enthalpies of homolysis of C#CN1CCC(O)CC1 (computed, gas phase, 298.15 K, ±0.5 kcal/mol):

bond,radicals formed,enthalpy of homolysis (kcal/mol)
C-N,[C]#C + OC1CC[N]CC1,115.1
C-H,[C]#CN1CCC(O)CC1 + [H],112.6
O-H,C#CN1CCC([O])CC1 + [H],106.3
C-H,C#CN1C[CH]C(O)CC1 + [H],101.1
C-O,C#CN1CC[CH]CC1 + [OH],95.8
C-H,C#CN1CC[C](O)CC1 + [H],94.4
C-H,C#CN1[CH]CC(O)CC1 + [H],93.5